## Calculated bonds broken and formed (gas phase, 298.15 K, bond dissociation enthalpies in kJ/mol, machine-learned potential, ±3 kJ/mol)

Cc1cccc(S(=O)(=O)NCF)c1 + Cl → O=S(=O)(NCF)c1cccc(Cl)c1 + C: ΔH 25.4 kJ/mol
  broken: C-C in Cc1cccc(S(=O)(=O)NCF)c1 435.8, Cl-H in Cl 431.1
  formed: C-Cl in O=S(=O)(NCF)c1cccc(Cl)c1 403.5, C-H in C 438.0

NCCPCO + O → OCCPCO + N: ΔH 19.1 kJ/mol
  broken: C-N in NCCPCO 366.8, O-H in O 496.4
  formed: C-O in OCCPCO 395.5, N-H in N 448.6

FC(F)(F)n1ncc(C#Cc2nnon2)n1 + F → Fc1nnon1 + C#Cc1cnn(C(F)(F)F)n1: ΔH 77.2 kJ/mol
  broken: C-C in FC(F)(F)n1ncc(C#Cc2nnon2)n1 610.2, F-H in F 570.3
  formed: C-F in Fc1nnon1 545.7, C-H in C#Cc1cnn(C(F)(F)F)n1 557.6

COC(=O)C(NC(=O)c1ccccc1)C(C)=O + C → COC(=O)C(C)NC(=O)c1ccccc1 + CC=O: ΔH 30.6 kJ/mol
  broken: C-C in COC(=O)C(NC(=O)c1ccccc1)C(C)=O 277.7, C-H in C 438.0
  formed: C-C in COC(=O)C(C)NC(=O)c1ccccc1 312.2, C-H in CC=O 372.9